Conformers, calculated (gas phase, atoms numbered as in the SMILES, hydrogens last, ±0.1 kcal/mol):

**OB(O)[C@H]1CC[C@H](CCl)C1**

conformer: shape | relative energy (kcal/mol)
1: H11-O1-B2-O3 -1°; O1-B2-O3-H12 -179°; O1-B2-C4-C5 -72°; C6-C7-C8-Cl9 -64° | 0.00
2: H11-O1-B2-O3 -180°; O1-B2-O3-H12 1°; O1-B2-C4-C5 126°; C6-C7-C8-Cl9 64° | 0.55
3: H11-O1-B2-O3 -179°; O1-B2-O3-H12 -1°; O1-B2-C4-C5 -165°; C6-C7-C8-Cl9 179° | 0.75

**OB(O)[C@H]1CC[C@H](CF)C1**

1: H11-O1-B2-O3 -180°; O1-B2-O3-H12 1°; O1-B2-C4-C5 132°; C6-C7-C8-F9 177° | 0.00
2: H11-O1-B2-O3 178°; O1-B2-O3-H12 0°; O1-B2-C4-C5 -94°; C6-C7-C8-F9 178° | 0.18
3: H11-O1-B2-O3 -1°; O1-B2-O3-H12 0°; O1-B2-C4-C5 -71°; C6-C7-C8-F9 177° | 2.63
4: H11-O1-B2-O3 0°; O1-B2-O3-H12 0°; O1-B2-C4-C5 -50°; C6-C7-C8-F9 -63° | 3.15

**OB(O)[C@H]1CC[C@@H](CF)C1**

1: H11-O1-B2-O3 -177°; O1-B2-O3-H12 1°; O1-B2-C4-C5 -93°; C6-C7-C8-F9 64° | 0.00
2: H11-O1-B2-O3 -1°; O1-B2-O3-H12 -180°; O1-B2-C4-C5 -75°; C6-C7-C8-F9 -66° | 1.67
3: H11-O1-B2-O3 0°; O1-B2-O3-H12 179°; O1-B2-C4-C5 -118°; C6-C7-C8-F9 -59° | 2.19
4: H11-O1-B2-O3 178°; O1-B2-O3-H12 -179°; O1-B2-C4-C5 31°; C6-C7-C8-F9 58° | 4.36

**OB(O)[C@H]1CC[C@H](Cc2ccccc2)C1**

1: H16-O1-B2-O3 180°; O1-B2-O3-H17 0°; O1-B2-C4-C5 141°; C6-C7-C8-C9 65°; C7-C8-C9-C10 -103° | 0.00
2: H16-O1-B2-O3 -179°; O1-B2-O3-H17 0°; O1-B2-C4-C5 -14°; C6-C7-C8-C9 174°; C7-C8-C9-C10 -75° | 0.06
3: H16-O1-B2-O3 1°; O1-B2-O3-H17 -1°; O1-B2-C4-C5 84°; C6-C7-C8-C9 177°; C7-C8-C9-C10 -75° | 2.83
4: H16-O1-B2-O3 0°; O1-B2-O3-H17 -1°; O1-B2-C4-C5 -32°; C6-C7-C8-C9 66°; C7-C8-C9-C10 -102° | 2.93

**OB(O)[C@H]1CC[C@@H](Cc2ccccc2)C1**

1: H16-O1-B2-O3 0°; O1-B2-O3-H17 180°; O1-B2-C4-C5 -60°; C6-C7-C8-C9 -180°; C7-C8-C9-C10 -97° | 0.00
2: H16-O1-B2-O3 -1°; O1-B2-O3-H17 1°; O1-B2-C4-C5 -79°; C6-C7-C8-C9 -179°; C7-C8-C9-C10 -100° | 2.84
3: H16-O1-B2-O3 0°; O1-B2-O3-H17 -1°; O1-B2-C4-C5 103°; C6-C7-C8-C9 -176°; C7-C8-C9-C10 -92° | 2.88
4: H16-O1-B2-O3 -180°; O1-B2-O3-H17 180°; O1-B2-C4-C5 -37°; C6-C7-C8-C9 62°; C7-C8-C9-C10 -92° | 2.88

**OB(O)[C@H]1CC[C@H](F)C1**

1: H10-O1-B2-O3 0°; O1-B2-O3-H11 -180°; O1-B2-C4-C5 -48° | 0.00
2: H10-O1-B2-O3 -180°; O1-B2-O3-H11 -1°; O1-B2-C4-C5 106° | 0.27
3: H10-O1-B2-O3 -1°; O1-B2-O3-H11 1°; O1-B2-C4-C5 -83° | 2.94
4: H10-O1-B2-O3 0°; O1-B2-O3-H11 0°; O1-B2-C4-C5 -5° | 3.30